Tautomers, calculated (isolated molecules, 298.15 K, from a machine-learned potential, ±1.8 kJ/mol)

tautomer A	tautomer B	ΔH (A to B) (kJ/mol)	ΔG (A to B) (kJ/mol)
C#CCC=NC(O)=CC1CC1	C#CCC=NC(=O)CC1CC1	-47.5	-50.0
C#CCC=NC(=C)O	C#CCC=NC(C)=O	-62.1	-65.6